Calculated conformers (isolated molecules, atoms numbered as in the SMILES, hydrogens last, from a machine-learned potential, ±0.004 eV)

O=C(OCF)[C@H](O)Cc1ccccc1:

conformer,shape,relative energy (eV)
1,O1-C2-O3-C4 0°; C2-O3-C4-F5 -84°; O1-C2-C6-O7 3°; C2-C6-O7-H18 -4°; C2-C6-C8-C9 52°; hydrogen bond O7-H···O1 2.07 Å,0.000
2,O1-C2-O3-C4 5°; C2-O3-C4-F5 174°; O1-C2-C6-O7 4°; C2-C6-O7-H18 -6°; C2-C6-C8-C9 51°; hydrogen bond O7-H···O1 2.06 Å,0.046
3,O1-C2-O3-C4 5°; C2-O3-C4-F5 84°; O1-C2-C6-O7 13°; C2-C6-O7-H18 -12°; C2-C6-C8-C9 -175°; hydrogen bond O7-H···O1 2.09 Å,0.057
4,O1-C2-O3-C4 -2°; C2-O3-C4-F5 -84°; O1-C2-C6-O7 -165°; C2-C6-O7-H18 -60°; C2-C6-C8-C9 66°,0.062

CCC(=O)/C=C\CCN:

conformer,shape,relative energy (eV)
1,C1-C2-C3-O4 -1°; C2-C3-C5-C6 -159°; C5-C6-C7-C8 -102°; C6-C7-C8-N9 63°; C7-C8-N9-H21 50°,0.000
2,C1-C2-C3-O4 0°; C2-C3-C5-C6 -165°; C5-C6-C7-C8 -87°; C6-C7-C8-N9 179°; C7-C8-N9-H21 -67°,0.023
3,C1-C2-C3-O4 0°; C2-C3-C5-C6 -175°; C5-C6-C7-C8 170°; C6-C7-C8-N9 62°; C7-C8-N9-H21 -176°,0.026
4,C1-C2-C3-O4 0°; C2-C3-C5-C6 -164°; C5-C6-C7-C8 -91°; C6-C7-C8-N9 -62°; C7-C8-N9-H21 -72°,0.040
5,C1-C2-C3-O4 1°; C2-C3-C5-C6 157°; C5-C6-C7-C8 -131°; C6-C7-C8-N9 66°; C7-C8-N9-H21 -62°,0.067

CCCS[C@]1(N(C)C)CS[C@H]1C(=O)Oc1ccccc1:

conformer,shape,relative energy (eV)
1,C1-C2-C3-S4 177°; C2-C3-S4-C5 89°; C3-S4-C5-N6 170°; S4-C5-N6-C7 56°; S10-C11-C12-O13 -148°,0.000
2,C1-C2-C3-S4 -64°; C2-C3-S4-C5 -79°; C3-S4-C5-N6 120°; S4-C5-N6-C7 -76°; S10-C11-C12-O13 26°,0.006
3,C1-C2-C3-S4 62°; C2-C3-S4-C5 89°; C3-S4-C5-N6 171°; S4-C5-N6-C7 -73°; S10-C11-C12-O13 -149°,0.011
4,C1-C2-C3-S4 67°; C2-C3-S4-C5 -179°; C3-S4-C5-N6 176°; S4-C5-N6-C7 55°; S10-C11-C12-O13 -149°,0.020
5,C1-C2-C3-S4 -71°; C2-C3-S4-C5 161°; C3-S4-C5-N6 -94°; S4-C5-N6-C7 57°; S10-C11-C12-O13 29°,0.022

CCCS[C@]1(N(C)C)CS[C@@H]1C(=O)Oc1ccccc1:

conformer,shape,relative energy (eV)
1,C1-C2-C3-S4 178°; C2-C3-S4-C5 162°; C3-S4-C5-N6 159°; S4-C5-N6-C7 61°; S10-C11-C12-O13 161°,0.000
2,C1-C2-C3-S4 -177°; C2-C3-S4-C5 -139°; C3-S4-C5-N6 -71°; S4-C5-N6-C7 70°; S10-C11-C12-O13 -25°,0.084
3,C1-C2-C3-S4 71°; C2-C3-S4-C5 -138°; C3-S4-C5-N6 -177°; S4-C5-N6-C7 -63°; S10-C11-C12-O13 -171°,0.127
4,C1-C2-C3-S4 68°; C2-C3-S4-C5 105°; C3-S4-C5-N6 102°; S4-C5-N6-C7 59°; S10-C11-C12-O13 144°,0.149
5,C1-C2-C3-S4 71°; C2-C3-S4-C5 -132°; C3-S4-C5-N6 -172°; S4-C5-N6-C7 66°; S10-C11-C12-O13 -160°,0.151

CP(C)[C@H](O)/C=C\C(=O)O:

conformer,shape,relative energy (eV)
1,C1-P2-C4-O5 -49°; P2-C4-O5-H18 -84°; P2-C4-C6-C7 106°; C6-C7-C8-O9 -8°; C7-C8-O10-H21 179°; hydrogen bond O5-H···O9 1.75 Å,0.000
2,C1-P2-C4-O5 75°; P2-C4-O5-H18 50°; P2-C4-C6-C7 -96°; C6-C7-C8-O9 6°; C7-C8-O10-H21 179°,0.055
3,C1-P2-C4-O5 -168°; P2-C4-O5-H18 -72°; P2-C4-C6-C7 87°; C6-C7-C8-O9 1°; C7-C8-O10-H21 179°; hydrogen bond O5-H···O9 1.77 Å,0.062
4,C1-P2-C4-O5 54°; P2-C4-O5-H18 -154°; P2-C4-C6-C7 132°; C6-C7-C8-O9 14°; C7-C8-O10-H21 -178°; hydrogen bond O5-H···O9 1.73 Å,0.075

CC(=O)O[C@H](C)CC(F)(F)F:

conformer,shape,relative energy (eV)
1,C1-C2-O4-C5 -178°; C2-O4-C5-C6 -85°; O4-C5-C7-C8 -72°; C5-C7-C8-F9 -56°,0.000
2,C1-C2-O4-C5 179°; C2-O4-C5-C6 -156°; O4-C5-C7-C8 -177°; C5-C7-C8-F9 -71°,0.012
3,C1-C2-O4-C5 179°; C2-O4-C5-C6 -82°; O4-C5-C7-C8 -173°; C5-C7-C8-F9 51°,0.020
4,C1-C2-O4-C5 -178°; C2-O4-C5-C6 -159°; O4-C5-C7-C8 60°; C5-C7-C8-F9 61°,0.038
5,C1-C2-O4-C5 179°; C2-O4-C5-C6 -82°; O4-C5-C7-C8 74°; C5-C7-C8-F9 -50°,0.062